# Calculated acidities of C=C(N)COC=C[Si](C)(C)C (gas phase, 298.15 K, ±0.02 eV)

ion formed: atom, deprotonation enthalpy (eV)
C=C([NH-])COC=C[Si](C)(C)C: N, 15.913